Computed forces (±0.009 eV/Å), one bond to hydrogen stretched or pressed. Atoms in the order of the SMILES, hydrogens last

molecule                                bond     relaxed length (Å)  length (Å)  force on H, away from its neighbour (eV/Å)  energy above the relaxed shape (eV)
CC(C)(C)CC#CCCl                         C8–H21   1.086               1.412       -4.457                                      0.993
C=C[C@@H](N/C=C/c1ccc(C#N)cc1)C(=O)OC   N4–H23   1.007               0.926       4.783                                       0.177
O=C1N[C@@H]([N+](=O)[O-])[C@H]1c1cccs1  C10–H17  1.081               0.994       3.947                                       0.157